# Ladder of single atoms of C, C17, calculated

Start (Å):
C (-0.00, -0.01, -0.03); C (-0.06, 1.48, -0.05); C (-0.05, 2.71, 0.09); C (0.02, 4.11, -0.02); C (0.07, 5.28, 0.02); C (0.15, 6.73, -0.03); C (0.14, 8.00, 0.11); C (2.84, -0.02, 0.09); C (2.84, 1.38, 0.01); C (2.78, 2.57, -0.01); C (2.75, 3.95, 0.04); C (2.88, 5.36, 0.02); C (2.83, 6.58, 0.09); C (2.73, 7.97, 0.03); C (1.49, 1.51, -0.05); C (1.36, 4.24, -0.08); C (1.33, 6.87, 0.01)

Relaxed: C17
Energy released: 1921 kJ/mol, ±2%